Relaxed molecules, calculated positions (Å). Atoms in no particular order

Positions:
P1 -1.096 0.968 1.324
H2 0.703 1.899 -0.059
O3 -0.133 -0.332 -1.017
C4 -2.239 1.806 0.156
C5 0.559 -1.037 0.000
C6 0.423 1.940 0.992
H7 1.460 -0.535 0.345
H8 2.714 -2.299 -0.644
O9 0.696 -2.387 -0.165
H10 0.228 2.976 1.270
H11 1.837 -3.780 -1.087
H12 -1.811 1.867 -0.844
C13 -0.763 -0.505 0.287
C14 1.776 -2.698 -1.035
H15 1.245 1.582 1.611
H16 1.595 -2.293 -2.032
H17 -3.180 1.257 0.110
H18 -1.562 -1.239 0.265
H19 -2.453 2.809 0.521

Bonds of each atom but hydrogen, with their lengths:
P1: C4 1.837, C6 1.834, C13 1.832
O3: C5 1.418, C13 1.459
C4: P1 1.837, H12 1.089, H17 1.090, H19 1.089
C5: O3 1.418, H7 1.088, O9 1.367, C13 1.454
C6: P1 1.834, H2 1.088, H10 1.090, H15 1.089
O9: C5 1.367, C14 1.421
C13: P1 1.832, O3 1.459, C5 1.454, H18 1.085
C14: H8 1.092, O9 1.421, H11 1.085, H16 1.091

SMILES: CO[C@H]1O[C@@H]1P(C)C

Atoms in the order of the SMILES: C14, O9, C5, O3, C13, P1, C6, C4


Positions:
N1 -0.990 -2.435 2.161
Br2 -1.922 -0.203 -2.517
H3 1.064 -0.757 -1.603
C4 -1.473 -0.462 -0.626
C5 -1.143 -2.244 1.032
C6 -1.361 -1.968 -0.390
C7 0.996 0.004 -0.836
C8 0.825 1.996 1.095
C9 2.051 1.692 0.520
H10 -2.331 -0.068 -0.089
H11 3.087 0.457 -0.900
C12 -0.317 1.304 0.705
H13 -1.272 1.536 1.159
H14 -0.532 -2.380 -0.964
C15 2.135 0.695 -0.448
H16 -2.272 -2.468 -0.711
C17 -0.239 0.304 -0.259
H18 0.754 2.768 1.848
H19 2.940 2.228 0.822

Bonds of each atom but hydrogen, with their lengths:
N1: C5 1.155
Br2: C4 1.961
C4: Br2 1.961, C6 1.528, H10 1.086, C17 1.498
C5: N1 1.155, C6 1.465
C6: C4 1.528, C5 1.465, H14 1.089, H16 1.088
C7: H3 1.083, C15 1.388, C17 1.396
C8: C9 1.388, C12 1.391, H18 1.081
C9: C8 1.388, C15 1.392, H19 1.081
C12: C8 1.391, H13 1.083, C17 1.391
C15: C7 1.388, C9 1.392, H11 1.080
C17: C4 1.498, C7 1.396, C12 1.391

Triple bond: N1#C5
Aromatic bonds: C7:C15, C7:C17, C8:C9, C8:C12, C9:C15, C12:C17

SMILES: N#CC[C@H](Br)c1ccccc1

Atoms in the order of the SMILES: N1, C5, C6, C4, Br2, C17, C12, C8, C9, C15, C7


Positions:
H1 2.112 0.337 2.180
H2 -1.199 0.667 0.397
C3 1.398 1.333 0.498
H4 0.001 -2.503 -0.070
O5 0.935 2.011 -1.691
C6 0.580 -1.597 0.036
H7 -1.391 -0.114 -3.643
H8 0.724 -1.579 3.258
C9 0.505 1.492 -0.673
H10 1.104 -1.232 -0.836
H11 -0.369 1.175 -3.047
H12 2.109 2.140 0.620
C13 -0.007 -1.464 2.455
H14 -0.762 -0.759 2.808
C15 -1.499 0.200 -1.645
H16 -0.486 -2.423 2.280
N17 -1.095 0.493 -2.901
C18 0.653 -0.954 1.208
H19 -1.507 2.068 -0.637
O20 -2.269 -0.701 -1.377
C21 -0.963 1.123 -0.557
C22 1.429 0.286 1.336

Bonds of each atom but hydrogen, with their lengths:
C3: C9 1.481, H12 1.082, C22 1.341
O5: C9 1.221
C6: H4 1.080, H10 1.081, C18 1.339
C9: C3 1.481, O5 1.221, C21 1.518
C13: H8 1.092, H14 1.092, H16 1.086, C18 1.500
C15: N17 1.352, O20 1.215, C21 1.524
N17: H7 1.003, H11 1.007, C15 1.352
C18: C6 1.339, C13 1.500, C22 1.468
O20: C15 1.215
C21: H2 1.083, C9 1.518, C15 1.524, H19 1.093
C22: H1 1.087, C3 1.341, C18 1.468

Double bonds: C3=C22, O5=C9, C6=C18, C15=O20

SMILES: C=C(C)/C=C\C(=O)CC(N)=O

Atoms in the order of the SMILES: C6, C18, C13, C22, C3, C9, O5, C21, C15, N17, O20


Positions:
C1 -0.613 2.336 0.305
C2 1.320 0.788 0.451
H3 -1.905 -2.096 1.561
C4 0.875 2.212 0.589
S5 1.105 -0.338 1.732
N6 -0.935 2.271 -1.063
H7 -1.676 1.217 -2.619
H8 2.041 0.701 -1.576
H9 1.046 2.589 1.596
C10 1.708 -1.631 0.788
C11 2.060 -1.218 -0.465
C12 1.836 0.172 -0.657
C13 -2.001 -2.287 0.495
H14 2.471 -1.875 -1.215
O15 -1.437 2.548 1.158
C16 -1.422 1.202 -1.563
H17 -2.984 -2.710 0.299
C18 -1.651 -0.017 -0.856
H19 1.426 2.826 -0.122
C20 -1.816 -1.053 -0.256
H21 -1.245 -3.015 0.206
H22 1.793 -2.618 1.211

Bonds of each atom but hydrogen, with their lengths:
C1: C4 1.520, N6 1.407, O15 1.205
C2: C4 1.498, S5 1.719, C12 1.369
C4: C1 1.520, C2 1.498, H9 1.089, H19 1.089
S5: C2 1.719, C10 1.711
N6: C1 1.407, C16 1.277
C10: S5 1.711, C11 1.365, H22 1.077
C11: C10 1.365, C12 1.421, H14 1.078
C12: C2 1.369, H8 1.080, C11 1.421
C13: H3 1.087, H17 1.088, C20 1.456, H21 1.089
O15: C1 1.205
C16: N6 1.277, H7 1.086, C18 1.428
C18: C16 1.428, C20 1.209
C20: C13 1.456, C18 1.209

Double bonds: C1=O15, N6=C16
Triple bond: C18#C20
Aromatic bonds: C2:S5, C2:C12, S5:C10, C10:C11, C11:C12

SMILES: CC#C/C=N\C(=O)Cc1cccs1

Atoms in the order of the SMILES: C13, C20, C18, C16, N6, C1, O15, C4, C2, C12, C11, C10, S5


Positions:
C1 -0.522 -0.623 0.896
H2 -1.860 -0.088 -1.332
F3 -0.193 -0.812 4.270
C4 -0.064 0.101 -0.274
H5 -0.578 0.375 -3.446
H6 1.258 -0.477 2.039
H7 3.029 2.362 -2.555
C8 0.910 1.558 -2.577
F9 -1.499 -2.009 3.042
H10 -1.535 -1.005 0.883
C11 -0.241 -1.577 3.168
C12 0.240 -0.835 1.973
C13 2.038 1.982 -2.559
C14 -0.454 1.040 -2.587
H15 0.947 0.487 -0.271
C16 -0.848 0.303 -1.339
H17 -1.149 1.866 -2.748
F18 0.524 -2.650 3.417

Bonds of each atom but hydrogen, with their lengths:
C1: C4 1.450, H10 1.083, C12 1.336
F3: C11 1.342
C4: C1 1.450, H15 1.082, C16 1.338
C8: C13 1.205, C14 1.459
F9: C11 1.336
C11: F3 1.342, F9 1.336, C12 1.487, F18 1.341
C12: C1 1.336, H6 1.081, C11 1.487
C13: H7 1.061, C8 1.205
C14: H5 1.093, C8 1.459, C16 1.502, H17 1.091
C16: H2 1.085, C4 1.338, C14 1.502
F18: C11 1.341

Double bonds: C1=C12, C4=C16
Triple bond: C8#C13

SMILES: C#CC/C=C/C=C/C(F)(F)F

Atoms in the order of the SMILES: C13, C8, C14, C16, C4, C1, C12, C11, F9, F3, F18


Positions:
H1 3.299 -1.403 0.729
H2 -0.531 -1.193 -0.048
C3 2.304 -0.976 0.673
C4 -3.004 -0.237 -0.506
C5 2.006 -0.231 -0.408
F6 -3.971 0.666 -0.195
C7 0.724 1.687 -1.305
C8 1.800 -2.063 2.810
C9 1.449 -1.230 1.821
H10 1.669 2.167 -1.523
F11 -2.900 -1.093 0.543
C12 -1.684 1.728 -1.321
C13 0.724 0.420 -0.712
C14 -1.697 0.457 -0.753
H15 0.506 -0.702 1.884
H16 1.162 -2.219 3.666
H17 2.794 -0.063 -1.133
H18 2.737 -2.603 2.778
C19 -0.466 2.337 -1.600
H20 -2.613 2.232 -1.538
H21 -3.361 -0.812 -1.360
C22 -0.505 -0.196 -0.461
H23 -0.446 3.323 -2.043

Bonds of each atom but hydrogen, with their lengths:
C3: H1 1.084, C5 1.346, C9 1.454
C4: F6 1.359, F11 1.358, C14 1.500, H21 1.090
C5: C3 1.346, C13 1.470, H17 1.084
F6: C4 1.359
C7: H10 1.082, C13 1.399, C19 1.388
C8: C9 1.340, H16 1.079, H18 1.082
C9: C3 1.454, C8 1.340, H15 1.083
F11: C4 1.358
C12: C14 1.392, C19 1.390, H20 1.079
C13: C5 1.470, C7 1.399, C22 1.397
C14: C4 1.500, C12 1.392, C22 1.390
C19: C7 1.388, C12 1.390, H23 1.081
C22: H2 1.079, C13 1.397, C14 1.390

Double bonds: C3=C5, C8=C9
Aromatic bonds: C7:C13, C7:C19, C12:C14, C12:C19, C13:C22, C14:C22

SMILES: C=C/C=C\c1cccc(C(F)F)c1

Atoms in the order of the SMILES: C8, C9, C3, C5, C13, C7, C19, C12, C14, C4, F6, F11, C22


Positions:
H1 -2.210 0.945 -1.793
H2 -1.257 -0.608 0.215
Br3 -0.763 2.957 -1.746
H4 1.478 -1.195 2.694
H5 1.278 -1.744 -0.653
C6 -0.399 0.058 0.080
H7 -0.275 -1.312 2.454
Cl8 0.396 0.857 3.070
O9 0.701 -0.306 -2.015
C10 -1.192 1.103 -2.135
C11 0.820 -0.538 0.766
O12 1.099 -1.840 0.289
C13 -0.199 0.231 -1.404
H14 -0.663 1.020 0.520
H15 -1.099 0.968 -3.206
C16 0.610 -0.713 2.257
H17 1.676 0.124 0.607

Bonds of each atom but hydrogen, with their lengths:
Br3: C10 1.942
C6: H2 1.095, C11 1.520, C13 1.507, H14 1.090
Cl8: C16 1.781
O9: C13 1.213
C10: H1 1.085, Br3 1.942, C13 1.510, H15 1.083
C11: C6 1.520, O12 1.414, C16 1.516, H17 1.094
O12: H5 0.964, C11 1.414
C13: C6 1.507, O9 1.213, C10 1.510
C16: H4 1.085, H7 1.087, Cl8 1.781, C11 1.516

Double bond: O9=C13

SMILES: O=C(CBr)C[C@H](O)CCl

Atoms in the order of the SMILES: O9, C13, C10, Br3, C6, C11, O12, C16, Cl8


Positions:
C1 -0.692 1.686 -0.450
Br2 3.251 -0.881 -0.394
H3 -1.900 2.891 -1.688
C4 -1.455 -0.768 0.774
H5 -1.039 2.161 0.461
H6 -0.853 1.635 -2.549
C7 2.081 -1.833 0.737
H8 1.205 1.016 0.221
C9 -0.156 -0.593 0.484
H10 2.588 -2.659 1.208
C11 0.331 0.608 -0.293
C12 0.783 -1.608 0.967
C13 -1.176 2.092 -1.623
H14 -2.208 -0.070 0.442
H15 0.340 -2.336 1.639
H16 -1.783 -1.629 1.340
H17 0.685 0.288 -1.275

Bonds of each atom but hydrogen, with their lengths:
C1: H5 1.084, C11 1.494, C13 1.332
Br2: C7 1.885
C4: C9 1.342, H14 1.079, H16 1.081
C7: Br2 1.885, H10 1.078, C12 1.337
C9: C4 1.342, C11 1.511, C12 1.465
C11: C1 1.494, H8 1.093, C9 1.511, H17 1.092
C12: C7 1.337, C9 1.465, H15 1.085
C13: C1 1.332, H3 1.080, H6 1.082

Double bonds: C1=C13, C4=C9, C7=C12

SMILES: C=CCC(=C)/C=C\Br

Atoms in the order of the SMILES: C13, C1, C11, C9, C4, C12, C7, Br2